Calculated geometry and vibrations (gas phase, Å, at the energy minimum):

COC(=O)C[C@H](B(O)O)C(=O)O, C5H9BO6

21
C5H9BO6
O -0.7047 -1.3493 2.8272
C 0.5984 -0.6107 0.4404
C -0.8662 -0.2698 0.6718
H -2.9772 1.1970 1.2512
H -0.4686 2.9941 -0.0338
C -1.3619 -0.8317 1.9659
H -2.9453 -1.0592 2.9498
C 0.9610 -0.4743 -1.0141
O -2.7128 -0.6871 2.0898
O 2.2822 -0.3283 -1.1746
H 1.2619 0.0141 1.0327
H 2.2505 0.6206 -3.0190
H -1.4681 -0.7349 -0.1174
O 0.1804 -0.5285 -1.9313
O -0.1907 2.0791 0.0471
B -1.1804 1.2896 0.5364
O -2.3740 1.8417 0.8716
C 2.7061 -0.2414 -2.5391
H 3.7840 -0.1362 -2.5028
H 2.4246 -1.1407 -3.0807
H 0.8007 -1.6438 0.7287

Vibrational wavenumbers, cm⁻¹: 34, 45, 69, 75, 109, 151, 168, 185, 242, 253, 293, 369, 380, 422, 511, 562, 576, 599, 614, 634, 666, 702, 718, 828, 896, 954, 1001, 1035, 1036, 1076, 1108, 1152, 1171, 1186, 1215, 1232, 1263, 1290, 1352, 1382, 1414, 1456, 1480, 1481, 1497, 1509, 1792, 1822, 3032, 3066, 3067, 3132, 3148, 3180, 3772, 3826, 3854
Zero-point energy: 100.2 kcal/mol
Entropy at 298.15 K (vibrations below 60 cm^-1 counted as 60): 474.3 J/(mol K)
Rotational constants (GHz): 1.538, 0.552, 0.460

O[C@H]1C[C@@H]1OC(F)(F)F, C4H5F3O2

14
C4H5F3O2
F 1.8875 0.5870 -1.0901
O -1.5067 -1.2035 -1.3507
C -1.6002 0.1494 0.6879
C -1.0403 -0.0767 -0.6786
H -0.8428 0.7997 -1.2819
H 0.1064 -1.2766 0.8073
C 1.9703 0.5566 0.2455
F 2.5456 -0.6077 0.5632
F 2.7653 1.5352 0.6330
H -1.7770 1.1705 0.9866
O 0.7810 0.7199 0.8443
H -0.8263 -1.4901 -1.9642
H -2.2855 -0.5908 1.0698
C -0.1772 -0.2727 0.5280

Vibrational wavenumbers, cm⁻¹: 38, 97, 134, 285, 296, 332, 358, 442, 448, 500, 606, 640, 687, 823, 848, 922, 953, 997, 1055, 1109, 1119, 1170, 1194, 1204, 1229, 1273, 1298, 1319, 1366, 1434, 1510, 3161, 3164, 3196, 3262, 3828
Zero-point energy: 60.5 kcal/mol
Entropy at 298.15 K (vibrations below 60 cm^-1 counted as 60): 379.1 J/(mol K)
Rotational constants (GHz): 3.341, 1.012, 0.934

C=CC[C@H]1C=C([S@](C)=O)C1, C8H12OS

22
C8H12OS
C 0.3571 0.7000 -0.7584
H -0.2308 -3.0953 -1.2114
C -0.9296 -2.6654 -1.9174
C -1.6853 -1.6196 -1.5865
C 0.4362 1.4135 0.5775
O 1.1447 2.6303 2.7723
H 0.5653 1.3105 -1.6354
H 3.6333 1.1512 2.2319
H -2.3770 -1.2147 -2.3184
H 2.1910 0.0927 2.2761
C 2.7495 0.8209 1.6921
S 1.7046 2.2672 1.4513
H 0.9090 -0.2376 -0.8261
H -0.9566 -1.4526 0.4111
C -1.6304 -0.9207 -0.2650
H -2.6208 -0.9198 0.1983
C -0.8623 1.2726 0.8736
H 3.0305 0.4177 0.7203
H -1.4627 1.5871 1.7139
H -1.8112 1.0661 -1.0959
H -0.9956 -3.1240 -2.8931
C -1.1590 0.5198 -0.4108

Vibrational wavenumbers, cm⁻¹: 46, 56, 86, 94, 137, 189, 226, 239, 299, 357, 374, 418, 438, 470, 551, 635, 690, 802, 848, 901, 907, 937, 940, 947, 963, 972, 1014, 1027, 1060, 1084, 1114, 1153, 1172, 1197, 1213, 1248, 1267, 1308, 1326, 1329, 1371, 1454, 1458, 1472, 1478, 1491, 1623, 1694, 3024, 3042, 3047, 3060, 3073, 3119, 3139, 3147, 3149, 3160, 3224, 3236
Zero-point energy: 113.6 kcal/mol
Entropy at 298.15 K (vibrations below 60 cm^-1 counted as 60): 443.4 J/(mol K)
Rotational constants (GHz): 2.799, 0.523, 0.481

C=CC[C@H]1C=C([S@@](C)=O)C1, C8H12OS

22
C8H12OS
H 1.3214 0.4779 1.7856
H -1.5365 -0.3763 1.1191
H -1.0317 2.3756 0.3939
C -0.6876 1.3895 0.1212
S 0.1899 1.6810 -2.5344
H -0.5494 -1.3052 -0.9290
H -0.8163 1.0143 -4.5612
C 0.0322 -0.5145 -0.4565
H -0.5920 -0.3773 -3.4661
C -0.5733 0.0705 0.8637
C -0.9057 0.6630 -3.5365
C -0.1798 0.8819 -1.0094
C 0.5470 -1.3373 2.5956
H 2.6016 -1.5429 2.1798
H 1.7807 -3.0101 2.9468
C 1.7019 -2.0005 2.5708
H -0.3351 -1.8276 2.9954
H -1.9219 0.7956 -3.1715
O -0.4067 3.0335 -2.4649
H 1.0698 -0.8320 -0.3606
C 0.3571 0.0503 2.0699
H -0.0658 0.6907 2.8485

Vibrational wavenumbers, cm⁻¹: 48, 55, 86, 92, 146, 177, 219, 228, 318, 365, 366, 425, 444, 466, 539, 638, 690, 804, 848, 903, 906, 938, 940, 946, 963, 974, 1014, 1027, 1057, 1083, 1115, 1152, 1172, 1196, 1214, 1249, 1268, 1308, 1326, 1330, 1370, 1454, 1458, 1472, 1478, 1492, 1623, 1694, 3025, 3043, 3049, 3061, 3075, 3117, 3138, 3146, 3150, 3160, 3225, 3236
Zero-point energy: 113.7 kcal/mol
Entropy at 298.15 K (vibrations below 60 cm^-1 counted as 60): 443.5 J/(mol K)
Rotational constants (GHz): 3.108, 0.494, 0.467

C[C@H](c1ccsc1)c1cccc2c1CC[C@H]1CCNCOC[C@@H]21, C20H25NOS

48
C20H25NOS
C 0.1922 -0.6559 3.7064
C 4.1961 2.0595 3.8474
C -1.2328 -2.3455 -3.7433
C 2.2960 0.9441 4.9416
H -1.1279 3.0398 -0.9223
H -2.6935 1.3756 -1.5970
H 3.5498 1.4151 1.8930
C -0.3700 2.9446 1.0783
C -0.7143 0.5888 -1.8673
H -0.6155 3.9721 1.3079
S 3.6341 1.8844 5.4547
C 0.6524 -1.1471 0.1568
C 2.2779 0.7648 3.5860
H 0.7416 -1.6650 -4.0199
H 0.3990 -1.7947 0.9975
C 0.2576 2.1461 2.0263
C -0.6617 2.4174 -0.1683
C 0.2723 0.2825 0.4762
C -0.1870 -1.2347 -3.6353
O -2.6373 0.2754 -3.3090
H -3.3335 -0.9741 -4.6823
H 1.7997 -0.8271 2.3132
H 1.7419 -1.1989 0.0524
H -0.5197 -1.2219 3.1071
C -3.2469 -0.9606 -3.5893
H 0.5096 -2.6137 -1.3994
H 1.5943 0.5724 5.6688
H 1.1369 -0.3166 -2.2601
H -2.5866 -0.3711 -1.3353
C 3.3842 1.4181 2.9604
H -0.8334 -3.2559 -3.2951
C 0.0962 -0.6624 -2.2347
H 0.6416 -1.3291 4.4364
H -1.3907 -2.5541 -4.8112
H -4.2493 -1.0142 -3.1507
H -0.3638 0.1167 4.2381
H -0.4501 -0.4165 -4.3054
N -2.4830 -2.0542 -3.0569
C -2.2356 0.4527 -1.9567
H 5.0898 2.6235 3.6418
C 0.5896 0.8267 1.7359
H 0.5120 2.5542 2.9962
H -3.0578 -2.8802 -2.9807
C 1.2542 -0.0217 2.8084
H -0.4486 1.3733 -2.5836
C 0.0076 -1.6870 -1.1114
H -1.0384 -1.9378 -0.9317
C -0.3493 1.0923 -0.4839

Vibrational wavenumbers, cm⁻¹: 19, 38, 42, 69, 80, 110, 138, 153, 182, 191, 203, 212, 233, 257, 281, 290, 299, 316, 327, 349, 363, 406, 413, 441, 462, 481, 509, 522, 562, 569, 591, 594, 632, 640, 659, 696, 706, 733, 738, 764, 777, 803, 807, 814, 849, 853, 863, 881, 900, 902, 927, 930, 948, 961, 975, 989, 996, 1007, 1021, 1053, 1063, 1079, 1085, 1097, 1102, 1106, 1129, 1138, 1150, 1183, 1183, 1191, 1195, 1204, 1212, 1240, 1241, 1243, 1271, 1275, 1286, 1297, 1301, 1317, 1323, 1335, 1343, 1350, 1370, 1376, 1379, 1392, 1395, 1406, 1416, 1419, 1422, 1447, 1454, 1480, 1485, 1490, 1491, 1497, 1500, 1504, 1506, 1509, 1515, 1526, 1584, 1630, 1641, 2956, 2981, 2983, 3001, 3017, 3024, 3032, 3033, 3035, 3043, 3051, 3066, 3068, 3091, 3094, 3100, 3112, 3116, 3163, 3173, 3196, 3207, 3249, 3253, 3565
Zero-point energy: 260.1 kcal/mol
Entropy at 298.15 K (vibrations below 60 cm^-1 counted as 60): 603.2 J/(mol K)
Rotational constants (GHz): 0.689, 0.105, 0.100

C[C@H](c1ccsc1)c1cccc2c1CC[C@@H]1CCNCOC[C@@H]21, C20H25NOS

48
C20H25NOS
H -3.1340 -0.1803 -0.6856
H 0.9060 -2.8424 4.9770
O -0.9173 2.8111 -2.7662
C -0.5873 4.5316 -0.5356
C 1.4513 -0.1147 -0.0039
H 0.6828 1.1179 1.5720
C 0.1531 -0.8598 -0.1862
H -0.2950 -3.0172 2.6468
C 2.9952 -2.8266 2.1610
H 0.9731 3.8553 0.7452
C 1.3741 -2.8592 4.0074
C -2.3234 -2.1396 -0.3765
C 1.1845 1.2524 0.6084
C -1.0029 -0.1156 -0.4434
C -1.8405 3.8267 -2.4980
H 2.1271 1.7679 0.8049
N -1.8874 4.1357 -1.0856
H -0.5910 0.8423 -2.7725
H -1.2433 -3.9555 -0.0613
C 1.2055 -4.5475 -0.1197
H 2.1746 -5.0288 0.0007
C -0.9708 1.3736 -0.7222
C -1.2345 1.5381 -2.2328
H -0.7160 5.4337 0.0650
C -2.2379 -0.7648 -0.5170
H 0.8784 -4.6698 -1.1521
H -2.2750 1.2861 -2.4635
H 3.8980 -2.7843 1.5728
H 2.1247 -0.6794 0.6371
H -1.8028 1.8268 -0.1846
H -0.6233 3.2842 1.2053
H 0.9121 2.2919 -1.2196
H -2.8485 3.5392 -2.8177
C 0.7742 -2.9541 2.7848
H 2.1410 -2.6505 -0.3432
H 0.1038 4.7806 -1.3482
C 0.3259 2.1071 -0.3132
C 0.0729 -2.2586 -0.0509
C -1.1677 -2.8821 -0.1580
H 0.5021 -5.0652 0.5316
S 3.0751 -2.7448 3.8690
H -1.4924 4.6674 -3.1094
C 1.3241 -3.0674 0.2503
H -2.5878 4.8437 -0.9213
C 0.0348 3.4552 0.3480
H -3.2818 -2.6363 -0.4383
H 1.9572 0.0122 -0.9678
C 1.7090 -2.9365 1.7069

Vibrational wavenumbers, cm⁻¹: 19, 30, 37, 65, 72, 96, 134, 152, 166, 193, 210, 225, 243, 257, 271, 285, 300, 311, 339, 359, 375, 412, 441, 453, 471, 478, 493, 519, 531, 559, 580, 593, 624, 640, 666, 690, 693, 713, 732, 752, 792, 802, 813, 818, 849, 860, 876, 882, 899, 905, 920, 931, 941, 976, 983, 988, 1006, 1017, 1034, 1050, 1061, 1067, 1090, 1098, 1100, 1112, 1116, 1152, 1157, 1165, 1172, 1182, 1189, 1206, 1218, 1224, 1244, 1250, 1256, 1277, 1294, 1303, 1308, 1314, 1327, 1329, 1342, 1352, 1363, 1374, 1389, 1395, 1397, 1405, 1407, 1417, 1424, 1431, 1444, 1470, 1479, 1484, 1489, 1492, 1498, 1499, 1500, 1505, 1514, 1522, 1573, 1633, 1639, 2978, 3001, 3003, 3008, 3009, 3012, 3021, 3023, 3037, 3040, 3054, 3069, 3070, 3072, 3090, 3111, 3116, 3120, 3164, 3187, 3204, 3211, 3233, 3251, 3562
Zero-point energy: 259.9 kcal/mol
Entropy at 298.15 K (vibrations below 60 cm^-1 counted as 60): 605.5 J/(mol K)
Rotational constants (GHz): 0.476, 0.132, 0.114